## Computed isomers (gas phase, 298.15 K, from a machine-learned potential, ±0.3 kcal/mol)

### C6H13N4O2P

isomer: relative enthalpy (kcal/mol)
- CC[C@](C)(NO)[P@](C)c1nnno1: 0.0
- CC[C@](C)(NO)[P@@](C)c1nnno1: 0.1

### C16H15FN2O3

- CC(=O)Nc1cc(C(=O)O[C@H]2C[C@]2(C)F)cc2cnccc12: 0.0
- CC(=O)Nc1cc(C(=O)O[C@H]2C[C@@]2(C)F)cc2cnccc12: 1.4

### C18H33N2PS2

- CSC[P@](C)[C@@]1(C(C)(C)C#N)C[C@H]2CC[C@@H](SC)[C@@H]2N[C@H](C)C1: 0.0
- CSC[P@](C)[C@]1(C(C)(C)C#N)C[C@@H]2CC[C@@H](SC)[C@H]2N[C@@H](C)C1: 0.1
- CSC[P@](C)[C@]1(C(C)(C)C#N)C[C@@H]2CC[C@@H](SC)[C@@H]2N[C@@H](C)C1: 2.0
- CSC[P@](C)[C@@]1(C(C)(C)C#N)C[C@H]2CC[C@H](SC)[C@H]2N[C@@H](C)C1: 5.4